## Bonds broken and formed, calculated (gas phase, 298.15 K, bond dissociation enthalpies in kcal/mol, machine-learned potential, ±0.5 kcal/mol)

COC(=O)C=CCCN + hydrogen sulfide (S) -> COC(=O)C=CCS + methylamine (CN)
Broken: C-C in COC(=O)C=CCCN 66.5, S-H in hydrogen sulfide (S) 90.9
Formed: C-S in COC(=O)C=CCS 58.2, C-H in methylamine (CN) 92.7
ΔH = 157.4 - 150.9 = 6.5 kcal/mol